## Reaction energies, computed (isolated molecules, 298.15 K, from a machine-learned potential, ±0.7 kcal/mol)

reaction	heat of reaction (kcal/mol)	Gibbs energy of reaction (kcal/mol)
COc1onc(C(C)C)c1Cl + hydrogen chloride, Cl → COc1cc(C(C)C)no1 + chlorine, ClCl	24.2	23.8
COc1cc(C(C)(C)Cl)no1 + hydrogen chloride, Cl → COc1cc(C(C)C)no1 + chlorine, ClCl	31.0	29.9
COc1cc(C)on1 + fluoroform, FC(F)F → COc1cc(C(F)(F)F)on1 + methane, C	3.0	4.8
COc1noc(C(F)(F)F)c1Cl + hydrogen chloride, Cl → COc1cc(C(F)(F)F)on1 + chlorine, ClCl	21.6	21.1
COc1cc(CO)no1 → COc1cc(C=O)no1 + hydrogen, [H][H]	17.3	9.0
O=Cc1cc(OCCl)on1 + hydrogen chloride, Cl → COc1cc(C=O)no1 + chlorine, ClCl	27.7	27.1
COc1onc(CN)c1[N+](=O)[O-] + water, O → COc1cc(CN)no1 + nitric acid, O[N+](=O)[O-]	26.3	24.5
NCc1cc(OCCl)on1 + hydrogen chloride, Cl → COc1cc(CN)no1 + chlorine, ClCl	28.3	27.6
ClCOc1cc(Cl)no1 + hydrogen chloride, Cl → COc1cc(Cl)no1 + chlorine, ClCl	27.8	27.2
COc1onc(Cl)c1Cl + hydrogen chloride, Cl → COc1cc(Cl)no1 + chlorine, ClCl	22.8	22.7
CN(C)c1cc(OCCl)on1 + hydrogen chloride, Cl → COc1cc(N(C)C)no1 + chlorine, ClCl	28.5	27.8
COc1onc(N(C)C)c1Cl + hydrogen chloride, Cl → COc1cc(N(C)C)no1 + chlorine, ClCl	23.2	22.8
COc1onc(N)c1Cl + hydrogen chloride, Cl → COc1cc(N)no1 + chlorine, ClCl	24.8	24.8
COc1onc(N)c1[N+](=O)[O-] + water, O → COc1cc(N)no1 + nitric acid, O[N+](=O)[O-]	28.3	26.8
COc1noc(N)c1[N+](=O)[O-] + water, O → COc1cc(N)on1 + nitric acid, O[N+](=O)[O-]	29.8	28.7
COc1noc(N)c1Cl + hydrogen chloride, Cl → COc1cc(N)on1 + chlorine, ClCl	24.9	24.6
ethane, CC + COc1cc(NC=O)no1 → COc1cc(NC(C)=O)no1 + methane, C	-9.1	-9.0
acetic acid, CC(=O)O + COc1cc(N)no1 → COc1cc(NC(C)=O)no1 + water, O	-2.2	-0.9
acetic acid, CC(=O)O + COc1cc(O)on1 → COc1cc(OC(C)=O)on1 + water, O	4.2	5.5
CC(=O)Oc1cc(OCCl)no1 + hydrogen chloride, Cl → COc1cc(OC(C)=O)on1 + chlorine, ClCl	28.0	27.2
Sc1cc(OCCl)on1 + hydrogen chloride, Cl → COc1cc(S)no1 + chlorine, ClCl	28.0	27.5
COc1onc(S)c1[N+](=O)[O-] + water, O → COc1cc(S)no1 + nitric acid, O[N+](=O)[O-]	24.5	23.0
COc1onc(SC)c1[N+](=O)[O-] + water, O → COc1cc(SC)no1 + nitric acid, O[N+](=O)[O-]	24.7	23.2
COc1onc(SC)c1Cl + hydrogen chloride, Cl → COc1cc(SC)no1 + chlorine, ClCl	23.7	23.6